Torsional profiles, calculated (gas phase, the rest relaxed at each angle, atoms numbered as in the SMILES, hydrogens last, ±0.1 kcal/mol):

**c1ccc(Cc2ccno2)cc1**

C4-C5-C6-C7 angle (degrees): torsional energy (kcal/mol)
- 0: 0.0
- 30: 0.5
- 60: 1.2
- 90: 0.8
- 120: 1.0
- 150: 1.9
- 180: 2.9
- 210: 1.9
- 240: 1.0
- 270: 0.8
- 300: 1.2
- 330: 0.5

**O=C(Br)Cc1ccc(F)cc1**

O1-C2-C4-C5 angle (degrees): torsional energy (kcal/mol)
- 0: 0.3
- 30: 0.8
- 60: 1.3
- 90: 0.2
- 120: 0.2
- 150: 1.2
- 180: 2.0
- 210: 1.2
- 240: 0.2
- 270: 0.2
- 300: 1.3
- 330: 0.8